# Vibrations, computed (isolated molecules, harmonic)

## NC[C@@H]1CC[C@@H](C(F)F)C1, C7H13F2N

Harmonic vibrations (cm^-1): 14, 77, 119, 130, 192, 212, 269, 323, 363, 409, 431, 470, 565, 566, 664, 828, 844, 860, 896, 926, 961, 983, 1024, 1055, 1064, 1093, 1094, 1126, 1146, 1154, 1197, 1214, 1227, 1265, 1298, 1300, 1313, 1322, 1340, 1359, 1368, 1384, 1389, 1437, 1450, 1496, 1499, 1510, 1519, 1661, 2959, 3023, 3032, 3040, 3044, 3064, 3069, 3078, 3095, 3101, 3120, 3504, 3588
Zero-point energy: 527 kJ/mol
Entropy at 298.15 K (vibrations below 60 cm^-1 counted as 60): 417.1 J/(mol K)
Rotational constants (GHz): 2.537, 0.690, 0.567

## NC[C@@H]1CC[C@@H](C2CC2)C1, C9H17N

Harmonic vibrations (cm^-1): 15, 73, 110, 135, 176, 225, 269, 279, 318, 399, 427, 492, 568, 674, 756, 804, 823, 830, 848, 874, 903, 926, 943, 957, 977, 1011, 1018, 1045, 1055, 1072, 1072, 1096, 1128, 1138, 1142, 1192, 1200, 1221, 1228, 1242, 1257, 1277, 1306, 1311, 1313, 1337, 1342, 1357, 1389, 1435, 1437, 1473, 1490, 1496, 1511, 1517, 1518, 1660, 2958, 3012, 3018, 3031, 3041, 3050, 3065, 3087, 3090, 3103, 3138, 3139, 3145, 3225, 3238, 3504, 3588
Zero-point energy: 655 kJ/mol
Entropy at 298.15 K (vibrations below 60 cm^-1 counted as 60): 420.2 J/(mol K)
Rotational constants (GHz): 3.211, 0.649, 0.594

## NC[C@@H]1CC[C@@H](CCO)C1, C8H17NO

Harmonic vibrations (cm^-1): 28, 62, 94, 126, 172, 208, 236, 238, 267, 333, 376, 421, 457, 490, 563, 626, 806, 814, 851, 860, 897, 920, 944, 950, 990, 1006, 1018, 1057, 1089, 1100, 1108, 1114, 1141, 1162, 1168, 1230, 1253, 1256, 1264, 1287, 1301, 1306, 1333, 1335, 1347, 1356, 1374, 1382, 1414, 1426, 1455, 1477, 1491, 1499, 1511, 1518, 1530, 1657, 2974, 3006, 3016, 3017, 3020, 3029, 3031, 3040, 3046, 3054, 3073, 3088, 3097, 3104, 3500, 3588, 3862
Zero-point energy: 653 kJ/mol
Entropy at 298.15 K (vibrations below 60 cm^-1 counted as 60): 436.3 J/(mol K)
Rotational constants (GHz): 1.863, 0.769, 0.610

## NC[C@@H]1CC[C@H](CCO)C1, C8H17NO

Harmonic vibrations (cm^-1): 72, 128, 153, 196, 214, 255, 264, 321, 340, 377, 381, 500, 525, 587, 694, 755, 773, 799, 838, 876, 899, 918, 940, 961, 979, 996, 1020, 1036, 1068, 1078, 1113, 1138, 1154, 1167, 1199, 1213, 1238, 1254, 1283, 1305, 1314, 1318, 1343, 1351, 1372, 1382, 1390, 1398, 1419, 1426, 1467, 1482, 1497, 1505, 1512, 1516, 1520, 1658, 2996, 3001, 3008, 3022, 3032, 3050, 3059, 3063, 3068, 3074, 3077, 3079, 3108, 3118, 3496, 3573, 3577
Zero-point energy: 660 kJ/mol
Entropy at 298.15 K (vibrations below 60 cm^-1 counted as 60): 405.9 J/(mol K)
Rotational constants (GHz): 1.773, 1.124, 0.875

## NC[C@@H]1CC[C@@H](CN)C1, C7H16N2

Harmonic vibrations (cm^-1): 7, 107, 146, 174, 183, 234, 267, 279, 332, 399, 423, 484, 575, 620, 785, 838, 849, 850, 883, 913, 938, 979, 993, 1026, 1044, 1049, 1078, 1094, 1131, 1134, 1178, 1198, 1238, 1239, 1247, 1290, 1302, 1308, 1334, 1341, 1345, 1346, 1379, 1394, 1433, 1435, 1493, 1495, 1507, 1515, 1518, 1659, 1660, 2957, 2957, 3010, 3015, 3037, 3041, 3045, 3065, 3066, 3083, 3093, 3096, 3503, 3504, 3587, 3588
Zero-point energy: 612 kJ/mol
Entropy at 298.15 K (vibrations below 60 cm^-1 counted as 60): 400.1 J/(mol K)
Rotational constants (GHz): 4.721, 0.745, 0.675